Calculated isomers of C14H13BFNO3S2 (isolated molecules, 298.15 K, ±0.3 kcal/mol):

isomer,enthalpy above the lowest of these (kcal/mol)
C#C[C@H]1C[C@@](F)(B(O)O)[C@]2(C#C)S[C@H](Oc3nccs3)C[C@H]12,0.0
C#C[C@H]1C[C@@](F)(B(O)O)[C@]2(C#C)S[C@H](Oc3nccs3)C[C@@H]12,8.6
C#C[C@H]1C[C@](F)(B(O)O)[C@]2(C#C)S[C@@H](Oc3nccs3)C[C@@H]12,9.0